## Proton affinities of C=CC1CCC(CN)C1 (calculated, gas phase, 298.15 K, machine-learned potential, ±0.5 kcal/mol)

| ion formed | atom | proton affinity (kcal/mol) |
| --- | --- | --- |
| C=CC1CCC(C[NH3+])C1 | N | 225.0 |